Conformers, calculated (gas phase, atoms numbered as in the SMILES, hydrogens last, machine-learned potential, ±0.1 kcal/mol)

**CO/C(CNC(C)=O)=N\C[C@@H]1CO1**

conformer	shape	ΔE (kcal/mol)
1	C1-O2-C3-C4 -1°; O2-C3-C4-N5 -180°; C3-C4-N5-C6 177°; C4-N5-C6-C7 180°; C3-N9-C10-C11 175°	0.00
2	C1-O2-C3-C4 1°; O2-C3-C4-N5 -176°; C3-C4-N5-C6 177°; C4-N5-C6-C7 -177°; C3-N9-C10-C11 -176°	0.17
3	C1-O2-C3-C4 -5°; O2-C3-C4-N5 178°; C3-C4-N5-C6 180°; C4-N5-C6-C7 180°; C3-N9-C10-C11 -173°	0.35
4	C1-O2-C3-C4 18°; O2-C3-C4-N5 75°; C3-C4-N5-C6 -125°; C4-N5-C6-C7 -176°; C3-N9-C10-C11 170°	1.98

**CO/C(CNC(C)=O)=N/CCC(C)=O**

conformer	shape	ΔE (kcal/mol)
1	C1-O2-C3-C4 -177°; O2-C3-C4-N5 101°; C3-C4-N5-C6 -142°; C4-N5-C6-C7 179°; C3-N9-C10-C11 136°; hydrogen bond N5-H···O14 1.96 Å	0.00
2	C1-O2-C3-C4 -179°; O2-C3-C4-N5 53°; C3-C4-N5-C6 91°; C4-N5-C6-C7 -172°; C3-N9-C10-C11 94°	2.19
3	C1-O2-C3-C4 -178°; O2-C3-C4-N5 62°; C3-C4-N5-C6 86°; C4-N5-C6-C7 -173°; C3-N9-C10-C11 106°	2.23
4	C1-O2-C3-C4 -180°; O2-C3-C4-N5 60°; C3-C4-N5-C6 79°; C4-N5-C6-C7 -172°; C3-N9-C10-C11 174°	3.09
5	C1-O2-C3-C4 -179°; O2-C3-C4-N5 19°; C3-C4-N5-C6 70°; C4-N5-C6-C7 -167°; C3-N9-C10-C11 180°	4.36

**CO/C(CNC(C)=O)=N\CCC(C)=O**

conformer	shape	ΔE (kcal/mol)
1	C1-O2-C3-C4 20°; O2-C3-C4-N5 77°; C3-C4-N5-C6 -123°; C4-N5-C6-C7 177°; C3-N9-C10-C11 -79°; hydrogen bond N5-H···O14 2.19 Å	0.00
2	C1-O2-C3-C4 7°; O2-C3-C4-N5 -179°; C3-C4-N5-C6 179°; C4-N5-C6-C7 -179°; C3-N9-C10-C11 172°	0.69
3	C1-O2-C3-C4 -5°; O2-C3-C4-N5 -180°; C3-C4-N5-C6 -179°; C4-N5-C6-C7 179°; C3-N9-C10-C11 85°	2.23
4	C1-O2-C3-C4 -8°; O2-C3-C4-N5 180°; C3-C4-N5-C6 177°; C4-N5-C6-C7 -178°; C3-N9-C10-C11 84°	2.46

**CO/C(CNC(C)=O)=N\CF**

conformer	shape	ΔE (kcal/mol)
1	C1-O2-C3-C4 0°; O2-C3-C4-N5 179°; C3-C4-N5-C6 178°; C4-N5-C6-C7 -178°; C3-N9-C10-F11 180°	0.00
2	C1-O2-C3-C4 19°; O2-C3-C4-N5 -135°; C3-C4-N5-C6 73°; C4-N5-C6-C7 -170°; C3-N9-C10-F11 175°	1.98
3	C1-O2-C3-C4 3°; O2-C3-C4-N5 -180°; C3-C4-N5-C6 -178°; C4-N5-C6-C7 -179°; C3-N9-C10-F11 70°	2.08

**CO/C(CNC(C)=O)=N/CN(C)C**

conformer	shape	ΔE (kcal/mol)
1	C1-O2-C3-C4 179°; O2-C3-C4-N5 122°; C3-C4-N5-C6 -169°; C4-N5-C6-C7 -177°; C3-N9-C10-N11 90°; hydrogen bond N5-H···N11 2.00 Å	0.00
2	C1-O2-C3-C4 178°; O2-C3-C4-N5 123°; C3-C4-N5-C6 -173°; C4-N5-C6-C7 -176°; C3-N9-C10-N11 90°; hydrogen bond N5-H···N11 2.00 Å	0.01
3	C1-O2-C3-C4 -177°; O2-C3-C4-N5 65°; C3-C4-N5-C6 87°; C4-N5-C6-C7 -172°; C3-N9-C10-N11 143°	1.33
4	C1-O2-C3-C4 177°; O2-C3-C4-N5 -64°; C3-C4-N5-C6 -88°; C4-N5-C6-C7 172°; C3-N9-C10-N11 72°	1.50
5	C1-O2-C3-C4 177°; O2-C3-C4-N5 -64°; C3-C4-N5-C6 -90°; C4-N5-C6-C7 175°; C3-N9-C10-N11 71°	1.70

**CO/C(CNC(C)=O)=N\CN(C)C**

conformer	shape	ΔE (kcal/mol)
1	C1-O2-C3-C4 -1°; O2-C3-C4-N5 -179°; C3-C4-N5-C6 178°; C4-N5-C6-C7 -178°; C3-N9-C10-N11 177°	0.00
2	C1-O2-C3-C4 -17°; O2-C3-C4-N5 -76°; C3-C4-N5-C6 125°; C4-N5-C6-C7 175°; C3-N9-C10-N11 -178°	1.03
3	C1-O2-C3-C4 -19°; O2-C3-C4-N5 -73°; C3-C4-N5-C6 127°; C4-N5-C6-C7 175°; C3-N9-C10-N11 -171°	1.05